Conformers (computed, isolated molecules, atoms numbered as in the SMILES, hydrogens last, ±0.004 eV)

**O=C[C@H]1C[C@]23CC[C@@H]2NCC[C@H]3CN1**

{"conformer": "1", "shape": "O1-C2-C3-C4 -136°", "energy_above_the_lowest_ev": 0.000}
{"conformer": "2", "shape": "O1-C2-C3-C4 -137°", "energy_above_the_lowest_ev": 0.041}
{"conformer": "3", "shape": "O1-C2-C3-C4 -110°", "energy_above_the_lowest_ev": 0.087}
{"conformer": "4", "shape": "O1-C2-C3-C4 71°", "energy_above_the_lowest_ev": 0.097}
{"conformer": "5", "shape": "O1-C2-C3-C4 -1°", "energy_above_the_lowest_ev": 0.100}

**O=C[C@H]1C[C@]23CC[C@@H]2NCC[C@@H]3CN1**

{"conformer": "1", "shape": "O1-C2-C3-C4 -135°; C2 on C3 axial; C6 on C5 axial; C8 on C5 equatorial; C11 on C12 axial; C4 on C5 axial; C6 on C5 equatorial; C7 on C8 equatorial; C13 on C12 equatorial", "energy_above_the_lowest_ev": 0.000}
{"conformer": "2", "shape": "O1-C2-C3-C4 28°; C2 on C3 axial; C6 on C5 axial; C8 on C5 equatorial; C11 on C12 axial; C4 on C5 axial; C6 on C5 equatorial; C7 on C8 equatorial; C13 on C12 equatorial", "energy_above_the_lowest_ev": 0.026}
{"conformer": "3", "shape": "O1-C2-C3-C4 35°; C2 on C3 axial; C6 on C5 axial; C8 on C5 equatorial; C11 on C12 axial; C4 on C5 axial; C6 on C5 equatorial; C7 on C8 equatorial; C13 on C12 equatorial", "energy_above_the_lowest_ev": 0.058}
{"conformer": "4", "shape": "O1-C2-C3-C4 -123°; C2 on C3 axial; C6 on C5 axial; C8 on C5 equatorial; C11 on C12 axial; C4 on C5 axial; C6 on C5 equatorial; C7 on C8 equatorial; C13 on C12 equatorial", "energy_above_the_lowest_ev": 0.096}
{"conformer": "5", "shape": "O1-C2-C3-C4 -138°", "energy_above_the_lowest_ev": 0.185}

**O=C[C@H]1C[C@H]2[C@@H]3CCCC[C@@H]3[C@H](Oc3ccncn3)[C@H]2S1**

{"conformer": "1", "shape": "O1-C2-C3-C4 123°; C11-C12-O13-C14 76°; C12-O13-C14-C15 180°; C5 on C6 axial; C12 on C11 equatorial", "energy_above_the_lowest_ev": 0.000}
{"conformer": "2", "shape": "O1-C2-C3-C4 5°; C11-C12-O13-C14 171°; C12-O13-C14-C15 -178°; C5 on C6 equatorial; C12 on C11 axial", "energy_above_the_lowest_ev": 0.012}
{"conformer": "3", "shape": "O1-C2-C3-C4 124°; C11-C12-O13-C14 97°; C12-O13-C14-C15 179°; C5 on C6 equatorial; C12 on C11 axial", "energy_above_the_lowest_ev": 0.015}
{"conformer": "4", "shape": "O1-C2-C3-C4 6°; C11-C12-O13-C14 98°; C12-O13-C14-C15 179°; C5 on C6 equatorial; C12 on C11 axial", "energy_above_the_lowest_ev": 0.071}
{"conformer": "5", "shape": "O1-C2-C3-C4 -124°; C11-C12-O13-C14 78°; C12-O13-C14-C15 179°; C5 on C6 axial; C12 on C11 equatorial", "energy_above_the_lowest_ev": 0.100}

**O=C[C@H]1C[C@@H]2[C@H]3CCCC[C@H]3[C@@H](Oc3ccncn3)[C@H]2S1**

{"conformer": "1", "shape": "O1-C2-C3-C4 3°; C11-C12-O13-C14 -166°; C12-O13-C14-C15 -178°; C5 on C6 axial; C12 on C11 equatorial", "energy_above_the_lowest_ev": 0.000}
{"conformer": "2", "shape": "O1-C2-C3-C4 4°; C11-C12-O13-C14 -162°; C12-O13-C14-C15 -177°", "energy_above_the_lowest_ev": 0.004}
{"conformer": "3", "shape": "O1-C2-C3-C4 4°; C11-C12-O13-C14 -163°; C12-O13-C14-C15 -175°", "energy_above_the_lowest_ev": 0.006}
{"conformer": "4", "shape": "O1-C2-C3-C4 5°; C11-C12-O13-C14 -99°; C12-O13-C14-C15 -177°", "energy_above_the_lowest_ev": 0.046}

**O=C[C@H]1C[C@@H]2[C@H]3CCCC[C@H]3[C@@H](Oc3ccncn3)[C@@H]2S1**

{"conformer": "1", "shape": "O1-C2-C3-C4 121°; C11-C12-O13-C14 -167°; C12-O13-C14-C15 -179°", "energy_above_the_lowest_ev": 0.000}
{"conformer": "2", "shape": "O1-C2-C3-C4 122°; C11-C12-O13-C14 -97°; C12-O13-C14-C15 -179°", "energy_above_the_lowest_ev": 0.024}
{"conformer": "3", "shape": "O1-C2-C3-C4 7°; C11-C12-O13-C14 -167°; C12-O13-C14-C15 -179°", "energy_above_the_lowest_ev": 0.065}

**O=C[C@H]1C[C@H]2CC[C@H](C(=O)O)[C@@]2(COCCO)C1**

{"conformer": "1", "shape": "O1-C2-C3-C4 -113°; C7-C8-C9-O10 -16°; C8-C9-O11-H29 166°; C8-C12-C13-O14 -63°; C12-C13-O14-C15 163°; hydrogen bond O11-H···O17 2.06 Å; hydrogen bond O17-H···O10 1.95 Å", "energy_above_the_lowest_ev": 0.000}
{"conformer": "2", "shape": "O1-C2-C3-C4 -122°; C7-C8-C9-O10 -22°; C8-C9-O11-H29 169°; C8-C12-C13-O14 -67°; C12-C13-O14-C15 173°; hydrogen bond O11-H···O17 2.08 Å; hydrogen bond O17-H···O10 2.13 Å", "energy_above_the_lowest_ev": 0.182}
{"conformer": "3", "shape": "O1-C2-C3-C4 -7°; C7-C8-C9-O10 -72°; C8-C9-O11-H29 -176°; C8-C12-C13-O14 49°; C12-C13-O14-C15 -169°", "energy_above_the_lowest_ev": 0.185}
{"conformer": "4", "shape": "O1-C2-C3-C4 -128°; C7-C8-C9-O10 -49°; C8-C9-O11-H29 -180°; C8-C12-C13-O14 62°; C12-C13-O14-C15 178°", "energy_above_the_lowest_ev": 0.198}
{"conformer": "5", "shape": "O1-C2-C3-C4 -109°; C7-C8-C9-O10 -10°; C8-C9-O11-H29 -178°; C8-C12-C13-O14 -65°; C12-C13-O14-C15 166°; hydrogen bond O17-H···O14 2.26 Å", "energy_above_the_lowest_ev": 0.276}